Calculated effects of one substituent (gas phase, 298.15 K, from a machine-learned potential, ±2 kJ/mol)

Bond dissociation enthalpy

substituent,molecule,product,bond dissociation enthalpy (kJ/mol)
acetyl,CC(=O)C(N)(O)CCC#N,CC(=O)C([NH])(O)CCC#N + [H],426
H,N#CCCC(N)O,N#CCCC([NH])O + [H],428
ethyl,CCC(N)(O)CCC#N,CCC([NH])(O)CCC#N + [H],429
methoxy,COC(N)(O)CCC#N,COC([NH])(O)CCC#N + [H],438
hydroxy,N#CCCC(N)(O)O,N#CCCC([NH])(O)O + [H],440
fluoro,N#CCCC(N)(O)F,N#CCCC([NH])(O)F + [H],444
nitro,N#CCCC(N)(O)[N+](=O)[O-],N#CCCC([NH])(O)[N+](=O)[O-] + [H],447

Proton affinity

substituent,molecule,product,proton affinity (kJ/mol)
4-cyanophenyl,COC(=O)OCc1ccc(C#N)cc1,COC(=[OH+])OCc1ccc(C#N)cc1,821
carboxy,COC(=O)OCC(=O)O,COC(=[OH+])OCC(=O)O,828
4-chlorophenyl,COC(=O)OCc1ccc(Cl)cc1,COC(=[OH+])OCc1ccc(Cl)cc1,839
ethyl,CCCOC(=O)OC,CCCOC(=[OH+])OC,842
isopropyl,COC(=O)OCC(C)C,COC(=[OH+])OCC(C)C,845
allyl,C=CCCOC(=O)OC,C=CCCOC(=[OH+])OC,848
acetyl,COC(=O)OCC(C)=O,COC(=[OH+])OCC(C)=O,852
acetoxy,COC(=O)OCOC(C)=O,COC(=[OH+])OCOC(C)=O,853

substituent,molecule,product,proton affinity (kJ/mol)
cyano,N#CC(N)C(=O)OCCc1ccccc1,N#CC(N)C(=[OH+])OCCc1ccccc1,847
fluoro,NC(F)C(=O)OCCc1ccccc1,NC(F)C(=[OH+])OCCc1ccccc1,850
chloro,NC(Cl)C(=O)OCCc1ccccc1,NC(Cl)C(=[OH+])OCCc1ccccc1,856
mercapto,NC(S)C(=O)OCCc1ccccc1,NC(S)C(=[OH+])OCCc1ccccc1,879
methoxy,COC(N)C(=O)OCCc1ccccc1,COC(N)C(=[OH+])OCCc1ccccc1,880
acetyl,CC(=O)C(N)C(=O)OCCc1ccccc1,CC(=O)C(N)C(=[OH+])OCCc1ccccc1,881
ethyl,CCC(N)C(=O)OCCc1ccccc1,CCC(N)C(=[OH+])OCCc1ccccc1,909
isopropyl,CC(C)C(N)C(=O)OCCc1ccccc1,CC(C)C(N)C(=[OH+])OCCc1ccccc1,910